## Isomers (calculated, gas phase, 298.15 K)

### C6H7BrO2 (±0.4 kcal/mol)

{"isomer": "C=C[C@@H]1C[C@@H](Br)C(=O)O1", "relative_enthalpy_kcal_per_mol": 0.0}
{"isomer": "CC(=O)[C@@H](C=O)/C=C\\Br", "relative_enthalpy_kcal_per_mol": 14.3}

### C7H9NO2 (±0.5 kcal/mol)

{"isomer": "Nc1cccc(OCO)c1", "relative_enthalpy_kcal_per_mol": 0.0}
{"isomer": "COC(=O)[C@H]1C[C@H](C#N)C1", "relative_enthalpy_kcal_per_mol": 12.7}
{"isomer": "CC#CC/C(=N\\C)C(=O)O", "relative_enthalpy_kcal_per_mol": 31.6}

### C6H9NO3 (±0.2 kcal/mol)

{"isomer": "C=CCOC/C=C/[N+](=O)[O-]", "relative_enthalpy_kcal_per_mol": 0.0}
{"isomer": "C=CCOC/C=C\\[N+](=O)[O-]", "relative_enthalpy_kcal_per_mol": 1.7}